# Conformers (calculated, gas phase, atoms numbered as in the SMILES, hydrogens last, from a machine-learned potential, ±0.004 eV)

## C=CO[C@H](/C=C/[C@@H]1CO1)c1ccco1

conformer: shape | relative energy (eV)
- 1: C1-C2-O3-C4 -1°; C2-O3-C4-C5 -162°; O3-C4-C5-C6 -1°; C5-C6-C7-C8 71°; O3-C4-C10-C11 -124° | 0.000
- 2: C1-C2-O3-C4 8°; C2-O3-C4-C5 -82°; O3-C4-C5-C6 -7°; C5-C6-C7-C8 69°; O3-C4-C10-C11 -108° | 0.002
- 3: C1-C2-O3-C4 8°; C2-O3-C4-C5 -83°; O3-C4-C5-C6 -5°; C5-C6-C7-C8 68°; O3-C4-C10-C11 2° | 0.013
- 4: C1-C2-O3-C4 -166°; C2-O3-C4-C5 -169°; O3-C4-C5-C6 -1°; C5-C6-C7-C8 69°; O3-C4-C10-C11 -112° | 0.029

## C=CO[C@H](/C=C\[C@H]1CO1)c1ccco1

- 1: C1-C2-O3-C4 -5°; C2-O3-C4-C5 -162°; O3-C4-C5-C6 148°; C5-C6-C7-C8 148°; O3-C4-C10-C11 20° | 0.000
- 2: C1-C2-O3-C4 -4°; C2-O3-C4-C5 -78°; O3-C4-C5-C6 145°; C5-C6-C7-C8 -96°; O3-C4-C10-C11 -117° | 0.027
- 3: C1-C2-O3-C4 -1°; C2-O3-C4-C5 -164°; O3-C4-C5-C6 -147°; C5-C6-C7-C8 138°; O3-C4-C10-C11 50° | 0.037
- 4: C1-C2-O3-C4 -1°; C2-O3-C4-C5 -74°; O3-C4-C5-C6 165°; C5-C6-C7-C8 -100°; O3-C4-C10-C11 -123° | 0.040
- 5: C1-C2-O3-C4 -2°; C2-O3-C4-C5 -165°; O3-C4-C5-C6 145°; C5-C6-C7-C8 -66°; O3-C4-C10-C11 -134° | 0.044

## C=CO[C@H](/C=C/[C@@H]1CO1)c1cccs1

- 1: C1-C2-O3-C4 -3°; C2-O3-C4-C5 -161°; O3-C4-C5-C6 -131°; C5-C6-C7-C8 -152°; O3-C4-C10-C11 -147° | 0.000
- 2: C1-C2-O3-C4 -2°; C2-O3-C4-C5 -165°; O3-C4-C5-C6 -2°; C5-C6-C7-C8 70°; O3-C4-C10-C11 -136° | 0.023
- 3: C1-C2-O3-C4 8°; C2-O3-C4-C5 -81°; O3-C4-C5-C6 -9°; C5-C6-C7-C8 69°; O3-C4-C10-C11 95° | 0.055
- 4: C1-C2-O3-C4 -3°; C2-O3-C4-C5 -164°; O3-C4-C5-C6 124°; C5-C6-C7-C8 70°; O3-C4-C10-C11 33° | 0.060
- 5: C1-C2-O3-C4 170°; C2-O3-C4-C5 -75°; O3-C4-C5-C6 -9°; C5-C6-C7-C8 69°; O3-C4-C10-C11 -102° | 0.073